**Computed conformers (isolated molecules, atoms numbered as in the SMILES, hydrogens last, ±0.4 kJ/mol)**

**FC(F)(F)NC(=S)N[SiH3]**

conformer,shape,energy above the lowest (kJ/mol)
1,F1-C2-N5-C6 -54°; C2-N5-C6-S7 158°; N5-C6-N8-Si9 180°,0.0
2,F1-C2-N5-C6 -64°; C2-N5-C6-S7 5°; N5-C6-N8-Si9 -180°,14.8
3,F1-C2-N5-C6 -63°; C2-N5-C6-S7 3°; N5-C6-N8-Si9 -20°,26.7

14
FC(F)(F)NC(=S)N[SiH3] conformer 1, 0.0 kJ/mol
F -0.272 -1.389 -2.064
C 0.904 -1.400 -1.427
F 1.575 -0.331 -1.876
F 1.558 -2.492 -1.792
N 0.785 -1.392 -0.029
C 0.062 -0.464 0.700
S -0.461 -0.830 2.225
N -0.175 0.735 0.134
Si -1.093 1.966 0.996
H 0.857 -2.295 0.410
H 0.227 0.927 -0.770
H -0.405 2.391 2.220
H -2.460 1.507 1.260
H -1.103 3.067 0.013

14
FC(F)(F)NC(=S)N[SiH3] conformer 2, 14.8 kJ/mol
F 0.431 1.332 2.781
C -0.630 0.661 2.362
F -1.594 1.538 2.116
F -1.044 -0.130 3.359
N -0.348 -0.186 1.268
C 0.062 0.231 0.025
S 0.406 1.791 -0.382
N 0.182 -0.766 -0.887
Si 0.701 -0.420 -2.532
H -0.642 -1.137 1.404
H -0.011 -1.711 -0.592
H 2.064 0.121 -2.569
H -0.258 0.445 -3.228
H 0.681 -1.772 -3.127

14
FC(F)(F)NC(=S)N[SiH3] conformer 3, 26.7 kJ/mol
F 0.088 -2.344 1.779
C 0.772 -1.217 1.710
F 2.063 -1.523 1.632
F 0.593 -0.542 2.851
N 0.319 -0.376 0.669
C 0.357 -0.698 -0.674
S 0.876 -2.130 -1.281
N -0.108 0.325 -1.459
Si -1.125 1.672 -1.015
H 0.334 0.600 0.923
H -0.020 0.085 -2.435
H -0.480 2.409 0.089
H -2.457 1.233 -0.570
H -1.213 2.505 -2.220

**COC(CC=O)(OC)S(C)(=O)=O**

conformer,shape,energy above the lowest (kJ/mol)
1,C1-O2-C3-C4 61°; O2-C3-C4-C5 166°; C3-C4-C5-O6 -130°; O2-C3-O7-C8 -57°; O2-C3-S9-C10 -70°,0.0
2,C1-O2-C3-C4 -56°; O2-C3-C4-C5 89°; C3-C4-C5-O6 -115°; O2-C3-O7-C8 54°; O2-C3-S9-C10 -31°,2.0
3,C1-O2-C3-C4 60°; O2-C3-C4-C5 -88°; C3-C4-C5-O6 119°; O2-C3-O7-C8 -49°; O2-C3-S9-C10 -56°,2.8
4,C1-O2-C3-C4 173°; O2-C3-C4-C5 -163°; C3-C4-C5-O6 120°; O2-C3-O7-C8 61°; O2-C3-S9-C10 -44°,5.2
5,C1-O2-C3-C4 -164°; O2-C3-C4-C5 -30°; C3-C4-C5-O6 -103°; O2-C3-O7-C8 179°; O2-C3-S9-C10 42°,5.6

**NS(=O)(=O)CC[C@]1(Oc2nc[nH]c2S(N)(=O)=O)CCCCS1**

conformer,shape,energy above the lowest (kJ/mol)
1,H23-N1-S2-O3 170°; N1-S2-C5-C6 -79°; S2-C5-C6-C7 73°; C5-C6-C7-O8 -71°; C6-C7-O8-C9 -143°; hydrogen bond N15-H···O3 1.90 Å,0.0
2,H23-N1-S2-O3 -6°; N1-S2-C5-C6 62°; S2-C5-C6-C7 171°; C5-C6-C7-O8 42°; C6-C7-O8-C9 67°; C6 on C7 equatorial; O8 on C7 axial,8.7
3,H23-N1-S2-O3 -3°; N1-S2-C5-C6 -179°; S2-C5-C6-C7 -173°; C5-C6-C7-O8 -43°; C6-C7-O8-C9 -70°; C6 on C7 equatorial; O8 on C7 axial,16.7
4,H23-N1-S2-O3 15°; N1-S2-C5-C6 152°; S2-C5-C6-C7 83°; C5-C6-C7-O8 -57°; C6-C7-O8-C9 -149°; C6 on C7 equatorial; O8 on C7 axial; hydrogen bond N15-H···O4 1.96 Å,20.1
5,H23-N1-S2-O3 5°; N1-S2-C5-C6 -59°; S2-C5-C6-C7 -111°; C5-C6-C7-O8 -172°; C6-C7-O8-C9 -65°; C6 on C7 equatorial; O8 on C7 axial,25.1

**COC(=O)[C@H]1[C@@H](CO)CC[C@H]2CCS[C@@H]21**

conformer,shape,energy above the lowest (kJ/mol)
1,C1-O2-C3-O4 3°; O2-C3-C5-C6 88°; C5-C6-C7-O8 -73°; C6-C7-O8-H23 86°; C3 on C5 equatorial; C7 on C6 axial; C12 on C11 equatorial; S14 on C15 equatorial; hydrogen bond O8-H···O4 2.08 Å,0.0
2,C1-O2-C3-O4 -3°; O2-C3-C5-C6 -125°; C5-C6-C7-O8 -55°; C6-C7-O8-H23 -48°; C3 on C5 equatorial; C7 on C6 axial; C12 on C11 equatorial; S14 on C15 equatorial,4.1
3,C1-O2-C3-O4 0°; O2-C3-C5-C6 73°; C5-C6-C7-O8 -174°; C6-C7-O8-H23 179°; C3 on C5 equatorial; C7 on C6 axial; C12 on C11 equatorial; S14 on C15 equatorial,6.0
4,C1-O2-C3-O4 2°; O2-C3-C5-C6 -94°; C5-C6-C7-O8 -67°; C6-C7-O8-H23 79°; C3 on C5 equatorial; C7 on C6 axial; C12 on C11 equatorial; S14 on C15 equatorial,8.5
5,C1-O2-C3-O4 2°; O2-C3-C5-C6 -106°; C5-C6-C7-O8 -171°; C6-C7-O8-H23 -73°; C3 on C5 equatorial; C7 on C6 axial; C12 on C11 equatorial; S14 on C15 equatorial,11.3

**CS/C=C/[C@H](C=O)C(C)(C)C**

conformer,shape,energy above the lowest (kJ/mol)
1,C1-S2-C3-C4 -148°; C3-C4-C5-C6 -122°; C4-C5-C6-O7 129°; C4-C5-C8-C9 -62°,0.0
2,C1-S2-C3-C4 147°; C3-C4-C5-C6 -116°; C4-C5-C6-O7 130°; C4-C5-C8-C9 -180°,0.7
3,C1-S2-C3-C4 -147°; C3-C4-C5-C6 35°; C4-C5-C6-O7 -119°; C4-C5-C8-C9 64°,2.9
4,C1-S2-C3-C4 174°; C3-C4-C5-C6 37°; C4-C5-C6-O7 -116°; C4-C5-C8-C9 -176°,3.6

**CS/C=C\[C@H](C=O)C(C)(C)C**

conformer,shape,energy above the lowest (kJ/mol)
1,C1-S2-C3-C4 151°; C3-C4-C5-C6 -135°; C4-C5-C6-O7 -31°; C4-C5-C8-C9 175°,0.0
2,C1-S2-C3-C4 158°; C3-C4-C5-C6 -132°; C4-C5-C6-O7 135°; C4-C5-C8-C9 -61°,2.0
3,C1-S2-C3-C4 -150°; C3-C4-C5-C6 -130°; C4-C5-C6-O7 -28°; C4-C5-C8-C9 54°,3.9